## Bonds broken and formed, computed (gas phase, 298.15 K, bond dissociation enthalpies in kJ/mol, from a machine-learned potential, ±2 kJ/mol)

CC(C)C1C=CC(N)C=C1 + N → NC1C=CC(N)C=C1 + CCC: ΔH 42 kJ/mol
  broken: C-C in CC(C)C1C=CC(N)C=C1 265, N-H in N 449
  formed: C-N in NC1C=CC(N)C=C1 260, C-H in CCC 412